Computed geometry of COCCSSCC(F)(F)F, C5H9F3OS2 (gas phase, Å, at the energy minimum)

20
COCCSSCC(F)(F)F
C 0.998 0.179 2.283
O -0.201 -0.161 1.621
C -0.125 -1.445 1.049
C -1.455 -1.814 0.440
S -2.081 -0.652 -0.810
S -0.566 -0.593 -2.159
C 0.452 0.780 -1.554
C 0.088 2.107 -2.169
F 0.896 3.067 -1.692
F -1.165 2.471 -1.900
F 0.229 2.097 -3.498
H 0.875 1.182 2.680
H 1.847 0.165 1.592
H 1.204 -0.514 3.103
H 0.130 -2.188 1.816
H 0.661 -1.477 0.284
H -2.233 -1.818 1.205
H -1.390 -2.808 0.001
H 0.349 0.853 -0.473
H 1.487 0.568 -1.818

Rotational constants (GHz): 1.114, 0.538, 0.424